# Computed geometry and vibrations of C=C[C@H](C#N)O/C=C/COC, C8H11NO2 (isolated molecules, Å, at the energy minimum)

22
C=C[C@H](C#N)O/C=C/COC
H 0.049 -1.219 -0.536
C 3.970 1.233 0.589
C 1.588 0.768 0.094
H -1.552 -2.877 0.604
O -2.614 -1.904 -0.778
H 1.929 -0.270 0.082
H -3.825 -0.297 -0.281
H -1.146 0.320 1.857
C -1.842 -1.846 0.405
H -2.456 -1.496 1.244
N 0.617 1.355 -2.286
O 0.598 0.948 1.088
H 2.487 2.731 0.499
H 4.780 1.909 0.816
H -3.826 -0.830 -1.977
C -0.632 -0.975 0.267
C -0.443 0.067 1.076
C -3.202 -0.662 -1.104
C 2.731 1.680 0.417
H 4.206 0.181 0.505
C 1.034 1.088 -1.242
H -2.450 0.094 -1.339

Vibrational wavenumbers, cm⁻¹: 33, 44, 76, 101, 105, 144, 176, 209, 242, 268, 318, 337, 386, 416, 488, 538, 579, 676, 688, 818, 888, 945, 964, 966, 977, 1007, 1013, 1036, 1117, 1162, 1185, 1188, 1202, 1230, 1298, 1310, 1323, 1329, 1346, 1368, 1406, 1467, 1478, 1497, 1501, 1518, 1701, 1705, 2288, 2988, 2998, 3046, 3069, 3094, 3146, 3154, 3190, 3192, 3206, 3250
Zero-point energy: 468.9 kJ/mol
Entropy at 298.15 K (vibrations below 60 cm^-1 counted as 60): 462.0 J/(mol K)
Rotational constants (GHz): 2.223, 0.531, 0.470